Enthalpies of isomers of C9H12BrNS (calculated, isolated molecules, 298.15 K, ±2 kJ/mol)

| isomer | relative enthalpy (kJ/mol) |
| --- | --- |
| CSCC[C@@H](Br)c1ccncc1 | 36.1 |
| CS[C@@H](Br)CCc1ccncc1 | 31.2 |
| Nc1ccc(CC[C@@H](S)Br)cc1 | 3.2 |
| CSC[C@@H](Br)c1ccc(N)cc1 | 2.7 |
| CC(C)(C)c1cc(S)cc(Br)n1 | 1.9 |
| CC(C)(C)c1cc(Br)cc(S)n1 | 0.0 |